Relaxed molecules: computed positions (Å); atoms in the order of the SMILES, hydrogens last

{"atoms": ["O", "N", "O", "C", "C", "C", "C", "C", "C", "C", "C", "Cl", "C", "H", "H", "H", "H", "H", "H", "H", "H"],
 "positions": [[3.455, 2.227, 1.777], [2.294, 2.358, 1.421], [1.615, 3.355, 1.612], [1.668, 1.232, 0.712], [2.419, 0.091, 0.479], [1.814, -0.956, -0.204], [0.491, -0.856, -0.624], [-0.259, 0.296, -0.364], [-1.658, 0.445, -0.796], [-2.617, -0.49, -0.765], [-2.473, -1.862, -0.209], [-2.302, -3.081, -1.524], [0.355, 1.361, 0.299], [3.441, 0.043, 0.816], [2.378, -1.852, -0.418], [0.046, -1.667, -1.184], [-1.932, 1.431, -1.152], [-3.597, -0.232, -1.142], [-3.36, -2.155, 0.344], [-1.598, -1.965, 0.424], [-0.179, 2.277, 0.503]]}

Bonds of each atom but hydrogen, with their lengths:
O1: N2 1.221
N2: O1 1.221, O3 1.221, C4 1.471
O3: N2 1.221
C4: N2 1.471, C5 1.386, C13 1.382
C5: C4 1.386, C6 1.389, H14 1.077
C6: C5 1.389, C7 1.392, H15 1.080
C7: C6 1.392, C8 1.399, H16 1.081
C8: C7 1.399, C9 1.472, C13 1.397
C9: C8 1.472, C10 1.340, H17 1.084
C10: C9 1.340, C11 1.487, H18 1.081
C11: C10 1.487, Cl12 1.801, H19 1.086, H20 1.085
Cl12: C11 1.801
C13: C4 1.382, C8 1.397, H21 1.080

Double bonds: O1=N2, C9=C10
Aromatic bonds: C4:C5, C4:C13, C5:C6, C6:C7, C7:C8, C8:C13

C9=C10 Z: C8 and C11 on the same side

SMILES: O=[N+]([O-])c1cccc(/C=C\CCl)c1

{"atoms": ["C", "C", "C", "C", "O", "C", "C", "C", "C", "C", "S", "H", "H", "H", "H", "H", "H", "H", "H", "H", "H"],
 "positions": [[1.949, -0.967, 3.011], [2.007, -0.443, 1.615], [1.025, -0.41, 0.702], [-0.352, -0.913, 0.893], [-0.836, -1.181, 1.976], [-1.174, -1.095, -0.38], [-1.278, 0.161, -1.187], [-0.754, 0.418, -2.424], [-1.016, 1.741, -2.876], [-1.732, 2.466, -1.969], [-2.09, 1.547, -0.568], [2.843, -1.552, 3.223], [1.942, -0.133, 3.715], [1.06, -1.561, 3.189], [2.967, -0.045, 1.303], [1.245, -0.01, -0.28], [-0.686, -1.854, -0.996], [-2.151, -1.47, -0.081], [-0.204, -0.32, -2.989], [-0.692, 2.133, -3.828], [-2.074, 3.484, -2.049]]}

Bonds of each atom but hydrogen, with their lengths:
C1: C2 1.492, H12 1.089, H13 1.091, H14 1.084
C2: C1 1.492, C3 1.341, H15 1.085
C3: C2 1.341, C4 1.478, H16 1.083
C4: C3 1.478, O5 1.216, C6 1.526
O5: C4 1.216
C6: C4 1.526, C7 1.497, H17 1.093, H18 1.088
C7: C6 1.497, C8 1.368, S11 1.721
C8: C7 1.368, C9 1.422, H19 1.080
C9: C8 1.422, C10 1.364, H20 1.079
C10: C9 1.364, S11 1.713, H21 1.077
S11: C7 1.721, C10 1.713

Double bonds: C2=C3, C4=O5
Aromatic bonds: C7:C8, C7:S11, C8:C9, C9:C10, C10:S11

C2=C3 Z: C1 and C4 on the same side

SMILES: C/C=C\C(=O)Cc1cccs1

{"atoms": ["C", "C", "C", "C", "C", "C", "O", "C", "C", "C", "C", "C", "C", "H", "H", "H", "H", "H", "H", "H", "H", "H", "H", "H", "H", "H", "H", "H", "H", "H", "H"],
 "positions": [[0.007, 0.49, -3.156], [-0.749, -0.605, -3.219], [-0.708, -1.714, -2.206], [-1.95, -1.742, -1.354], [-2.786, -2.78, -1.32], [-2.225, -0.505, -0.557], [-1.054, -0.18, 0.185], [-1.058, 1.07, 0.722], [-0.035, 1.54, 1.438], [1.21, 0.792, 1.743], [2.576, 1.418, 1.359], [3.162, 0.831, 2.661], [1.72, 0.751, 3.206], [0.72, 0.629, -2.354], [-0.071, 1.271, -3.899], [-1.47, -0.713, -4.023], [0.159, -1.569, -1.56], [-0.601, -2.678, -2.706], [-2.616, -3.657, -1.927], [-3.66, -2.774, -0.683], [-2.458, 0.326, -1.23], [-3.07, -0.661, 0.119], [-1.944, 1.664, 0.524], [-0.129, 2.55, 1.817], [1.147, -0.222, 1.347], [2.522, 2.507, 1.411], [3.018, 1.127, 0.409], [3.882, 1.43, 3.212], [3.576, -0.162, 2.494], [1.448, 1.669, 3.727], [1.438, -0.104, 3.818]]}

Bonds of each atom but hydrogen, with their lengths:
C1: C2 1.332, H14 1.082, H15 1.081
C2: C1 1.332, C3 1.503, H16 1.085
C3: C2 1.503, C4 1.506, H17 1.091, H18 1.091
C4: C3 1.506, C5 1.333, C6 1.497
C5: C4 1.333, H19 1.080, H20 1.082
C6: C4 1.497, O7 1.424, H21 1.094, H22 1.093
O7: C6 1.424, C8 1.360
C8: O7 1.360, C9 1.334, H23 1.085
C9: C8 1.334, C10 1.484, H24 1.083
C10: C9 1.484, C11 1.551, C13 1.550, H25 1.090
C11: C10 1.551, C12 1.544, H26 1.092, H27 1.087
C12: C11 1.544, C13 1.544, H28 1.087, H29 1.089
C13: C10 1.550, C12 1.544, H30 1.090, H31 1.089

Double bonds: C1=C2, C4=C5, C8=C9

C8=C9 Z: O7 and C10 on the same side

SMILES: C=CCC(=C)CO/C=C\C1CCC1

{"atoms": ["C", "C", "C", "C", "C", "C", "N", "C", "C", "C", "H", "H", "H", "H", "H", "H", "H", "H", "H", "H", "H", "H", "H"],
 "positions": [[-3.604, -0.786, -1.079], [-2.864, -1.055, -0.167], [-1.937, -1.337, 0.929], [-0.846, -0.271, 1.049], [0.044, -0.19, -0.193], [0.817, -1.432, -0.327], [1.431, -2.41, -0.398], [0.979, 1.035, -0.202], [1.944, 1.039, 0.976], [1.734, 1.122, -1.522], [-4.267, -0.567, -1.879], [-2.496, -1.392, 1.863], [-1.481, -2.316, 0.774], [-0.239, -0.488, 1.926], [-1.309, 0.707, 1.196], [-0.603, -0.126, -1.072], [0.319, 1.902, -0.121], [2.567, 0.144, 0.965], [2.602, 1.905, 0.918], [1.424, 1.083, 1.932], [2.408, 0.272, -1.637], [1.05, 1.128, -2.37], [2.332, 2.031, -1.56]]}

Bonds of each atom but hydrogen, with their lengths:
C1: C2 1.205, H11 1.062
C2: C1 1.205, C3 1.463
C3: C2 1.463, C4 1.530, H12 1.090, H13 1.091
C4: C3 1.530, C5 1.530, H14 1.088, H15 1.092
C5: C4 1.530, C6 1.469, C8 1.541, H16 1.093
C6: C5 1.469, N7 1.157
N7: C6 1.157
C8: C5 1.541, C9 1.523, C10 1.523, H17 1.093
C9: C8 1.523, H18 1.091, H19 1.089, H20 1.089
C10: C8 1.523, H21 1.091, H22 1.089, H23 1.089

Triple bonds: C1#C2, C6#N7

C5 [C@H]: H16, C6, C8 anticlockwise seen from C4

SMILES: C#CCC[C@H](C#N)C(C)C

{"atoms": ["C", "O", "C", "C", "O", "C", "H", "H", "H", "H", "H", "H", "H", "H"],
 "positions": [[-1.806, 0.734, -0.943], [-0.49, 0.758, -0.421], [-0.438, 0.376, 0.892], [0.581, -0.255, 1.482], [1.746, -0.727, 0.982], [1.866, -0.812, -0.433], [-1.755, 1.134, -1.951], [-2.197, -0.286, -0.971], [-2.473, 1.355, -0.341], [-1.28, 0.668, 1.509], [0.519, -0.411, 2.548], [2.821, -1.295, -0.617], [1.847, 0.173, -0.891], [1.06, -1.415, -0.849]]}

Bonds of each atom but hydrogen, with their lengths:
C1: O2 1.416, H7 1.086, H8 1.093, H9 1.092
O2: C1 1.416, C3 1.368
C3: O2 1.368, C4 1.336, H10 1.084
C4: C3 1.336, O5 1.353, H11 1.079
O5: C4 1.353, C6 1.423
C6: O5 1.423, H12 1.086, H13 1.086, H14 1.089

Double bond: C3=C4

C3=C4 Z: O2 and O5 on the same side

SMILES: CO/C=C\OC

{"atoms": ["C", "P", "C", "O", "C", "F", "H", "H", "H", "H", "H", "H", "H", "H"],
 "positions": [[-0.464, -0.44, -1.524], [-0.523, 0.362, 0.081], [1.008, 1.293, 0.204], [-1.753, 1.122, 0.368], [-0.3, -1.008, 1.265], [0.865, -1.718, 0.991], [-1.35, -1.06, -1.641], [0.429, -1.057, -1.617], [-0.464, 0.321, -2.302], [1.057, 1.763, 1.185], [1.012, 2.072, -0.556], [1.871, 0.643, 0.066], [-1.15, -1.686, 1.201], [-0.239, -0.607, 2.277]]}

Bonds of each atom but hydrogen, with their lengths:
C1: P2 1.795, H7 1.088, H8 1.089, H9 1.088
P2: C1 1.795, C3 1.796, O4 1.474, C5 1.824
C3: P2 1.796, H10 1.089, H11 1.088, H12 1.089
O4: P2 1.474
C5: P2 1.824, F6 1.392, H13 1.089, H14 1.090
F6: C5 1.392

Double bond: P2=O4

SMILES: CP(C)(=O)CF

{"atoms": ["O", "C", "C", "C", "Br", "C", "O", "C", "C", "C", "C", "C", "C", "H", "H", "H", "H", "H", "H", "H", "H", "H", "H", "H", "H", "H"],
 "positions": [[-2.65, -0.615, 1.684], [-2.683, 0.766, 2.019], [-1.591, 1.449, 1.227], [-0.207, 0.896, 1.497], [0.332, 1.249, 3.346], [0.858, 1.527, 0.616], [0.619, 1.245, -0.752], [1.007, 0.028, -1.238], [1.628, -0.966, -0.487], [1.988, -2.162, -1.107], [1.736, -2.375, -2.453], [1.11, -1.373, -3.193], [0.747, -0.179, -2.592], [-3.279, -1.078, 2.237], [-2.515, 0.909, 3.089], [-3.649, 1.206, 1.756], [-1.786, 1.307, 0.162], [-1.607, 2.521, 1.431], [-0.21, -0.186, 1.412], [0.808, 2.611, 0.704], [1.856, 1.205, 0.913], [1.832, -0.836, 0.564], [2.469, -2.932, -0.518], [2.017, -3.306, -2.923], [0.905, -1.521, -4.244], [0.264, 0.609, -3.152]]}

Bonds of each atom but hydrogen, with their lengths:
O1: C2 1.421, H14 0.957
C2: O1 1.421, C3 1.512, H15 1.093, H16 1.094
C3: C2 1.512, C4 1.515, H17 1.092, H18 1.091
C4: C3 1.515, Br5 1.958, C6 1.519, H19 1.085
Br5: C4 1.958
C6: C4 1.519, O7 1.417, H20 1.089, H21 1.090
O7: C6 1.417, C8 1.367
C8: O7 1.367, C9 1.392, C13 1.394
C9: C8 1.392, C10 1.394, H22 1.078
C10: C9 1.394, C11 1.386, H23 1.082
C11: C10 1.386, C12 1.394, H24 1.080
C12: C11 1.394, C13 1.385, H25 1.081
C13: C8 1.394, C12 1.385, H26 1.081

Aromatic bonds: C8:C9, C8:C13, C9:C10, C10:C11, C11:C12, C12:C13

C4 [C@H]: H19, Br5, C6 anticlockwise seen from C3

SMILES: OCC[C@H](Br)COc1ccccc1

{"atoms": ["N", "C", "C", "O", "C", "O", "C", "O", "H", "H", "H", "H", "H", "H", "H"],
 "positions": [[2.563, 0.597, -0.37], [1.149, 0.823, -0.174], [0.262, -0.371, -0.456], [0.687, -1.449, -0.803], [-1.244, -0.199, -0.256], [-1.62, 1.116, 0.006], [-1.669, -1.117, 0.873], [-2.275, -0.681, 1.821], [2.861, -0.2, 0.178], [2.739, 0.343, -1.333], [0.804, 1.653, -0.791], [0.955, 1.14, 0.854], [-1.715, -0.578, -1.171], [-2.106, 1.096, 0.842], [-1.387, -2.173, 0.78]]}

Bonds of each atom but hydrogen, with their lengths:
N1: C2 1.445, H9 1.012, H10 1.011
C2: N1 1.445, C3 1.514, H11 1.090, H12 1.093
C3: C2 1.514, O4 1.210, C5 1.529
O4: C3 1.210
C5: C3 1.529, O6 1.393, C7 1.516, H13 1.097
O6: C5 1.393, H14 0.967
C7: C5 1.516, O8 1.207, H15 1.097
O8: C7 1.207

Double bonds: C3=O4, C7=O8

C5 [C@H]: H13, O6, C7 anticlockwise seen from C3

SMILES: NCC(=O)[C@H](O)C=O